**Calculated enthalpies of homolysis of O=CCC(=O)NO (gas phase, 298.15 K, some bonds left out, ±0.019 eV)**

| bond | radicals formed | enthalpy of homolysis (eV) |
| --- | --- | --- |
| N-O | [NH]C(=O)CC=O + [OH] (hydroxyl radical) | 3.138 |
| C-C | [CH]=O (formyl radical) + [CH2]C(=O)NO | 3.448 |
| C-N | O=[C]CC=O + [NH]O | 3.490 |
| O-H | [O]NC(=O)CC=O + [H] (hydrogen atom) | 3.506 |
| N-H | O=CCC(=O)[N]O + [H] (hydrogen atom) | 3.803 |
| C-H | O=C[CH]C(=O)NO + [H] (hydrogen atom) | 3.884 |
| C-H | O=[C]CC(=O)NO + [H] (hydrogen atom) | 3.940 |